Conformers (computed, gas phase, atoms numbered as in the SMILES, hydrogens last, ±0.004 eV)

C=C(C#CC)/C=C/S(C)(=O)=O:

conformer	shape	ΔE (eV)
1	C1-C2-C6-C7 -180°; C6-C7-S8-C9 113°	0.000
2	C1-C2-C6-C7 180°; C6-C7-S8-C9 -112°	0.000
3	C1-C2-C6-C7 -36°; C6-C7-S8-C9 113°	0.151
4	C1-C2-C6-C7 -35°; C6-C7-S8-C9 113°	0.151
5	C1-C2-C6-C7 -33°; C6-C7-S8-C9 115°	0.152

C=C(C#CC)/C=C/c1ccc(OC)cc1:

conformer	shape	ΔE (eV)
1	C1-C2-C6-C7 -180°; C6-C7-C8-C9 -4°; C10-C11-O12-C13 -179°	0.000
2	C1-C2-C6-C7 178°; C6-C7-C8-C9 -11°; C10-C11-O12-C13 179°	0.003
3	C1-C2-C6-C7 -180°; C6-C7-C8-C9 2°; C10-C11-O12-C13 1°	0.008
4	C1-C2-C6-C7 -180°; C6-C7-C8-C9 -174°; C10-C11-O12-C13 -179°	0.009
5	C1-C2-C6-C7 -33°; C6-C7-C8-C9 164°; C10-C11-O12-C13 -179°	0.152